Reaction enthalpies from bond strengths (calculated, isolated molecules, 298.15 K, bond dissociation enthalpies in kJ/mol, ±2 kJ/mol)

CC(=O)CCC(C)Br + O → CO + CC(Br)CCC=O: ΔH 94 kJ/mol
  broken: C-C in CC(=O)CCC(C)Br 358, O-H in O 496
  formed: C-O in CO 384, C-H in CC(Br)CCC=O 376